## Geometry and vibrations (calculated, gas phase, Å, at the energy minimum)

### C[C@@H]1C[C@](O)(NOCN)C1, C6H14N2O2

Harmonic vibrations (cm^-1): 47, 66, 97, 112, 201, 238, 281, 282, 336, 364, 417, 432, 441, 472, 525, 556, 681, 778, 822, 838, 870, 888, 904, 946, 949, 956, 969, 1039, 1055, 1080, 1127, 1151, 1155, 1209, 1229, 1236, 1274, 1287, 1290, 1307, 1377, 1393, 1398, 1407, 1419, 1463, 1464, 1492, 1501, 1503, 1504, 1672, 3027, 3063, 3068, 3072, 3079, 3104, 3106, 3133, 3135, 3141, 3453, 3522, 3614, 3792
Zero-point energy: 555 kJ/mol
Entropy at 298.15 K (vibrations below 60 cm^-1 counted as 60): 429.8 J/(mol K)
Rotational constants (GHz): 2.473, 0.715, 0.639

24
C[C@@H]1C[C@](O)(NOCN)C1 C6H14N2O2
C 1.4928 2.6905 -1.0057
C 0.3128 2.1345 -0.2431
C 0.5980 1.3720 1.0754
C -0.4699 0.3532 0.6652
O -1.6910 0.7049 1.2782
N -0.1181 -1.0303 0.8885
O -1.2378 -1.8064 0.4244
C -0.7623 -2.7471 -0.5451
N 0.0780 -3.7809 -0.0398
C -0.3683 0.8543 -0.7878
H 2.2388 1.9121 -1.1737
H 1.9707 3.5010 -0.4548
H 1.1874 3.0791 -1.9774
H -0.4344 2.9067 -0.0663
H 1.5897 0.9202 1.0653
H 0.4191 1.8836 2.0176
H -2.3500 0.0978 0.9253
H -0.1308 -1.1794 1.8951
H -0.2270 -2.2058 -1.3234
H -1.6752 -3.1771 -0.9510
H -0.3845 -4.3031 0.6909
H 0.9319 -3.3905 0.3330
H 0.3346 0.2495 -1.3604
H -1.3044 0.9611 -1.3305

### C[C@@H]1C[C@@](O)(NOCN)C1, C6H14N2O2

Harmonic vibrations (cm^-1): 54, 82, 108, 125, 203, 228, 269, 307, 317, 376, 418, 431, 443, 476, 537, 559, 644, 776, 819, 835, 855, 898, 907, 948, 952, 961, 981, 1041, 1047, 1086, 1125, 1146, 1155, 1214, 1217, 1230, 1280, 1282, 1296, 1306, 1377, 1393, 1399, 1409, 1418, 1464, 1472, 1497, 1501, 1503, 1505, 1672, 3028, 3065, 3069, 3071, 3077, 3105, 3106, 3130, 3134, 3138, 3456, 3523, 3615, 3794
Zero-point energy: 555 kJ/mol
Entropy at 298.15 K (vibrations below 60 cm^-1 counted as 60): 426.4 J/(mol K)
Rotational constants (GHz): 2.270, 0.764, 0.662

24
C[C@@H]1C[C@@](O)(NOCN)C1 C6H14N2O2
C 2.2244 -0.7246 2.2395
C 1.0443 -0.5471 1.3121
C 0.7836 -1.6423 0.2491
C 0.4534 -0.5341 -0.7534
O 0.9642 -0.7486 -2.0421
N -0.9781 -0.3079 -0.7531
O -1.2203 0.7927 -1.6440
C -2.0114 1.7673 -0.9544
N -3.3481 1.3765 -0.6527
C 1.1736 0.4763 0.1583
H 2.0723 -1.5659 2.9161
H 2.3854 0.1676 2.8452
H 3.1350 -0.9119 1.6687
H 0.1320 -0.3580 1.8763
H 1.7073 -2.1351 -0.0510
H 0.0099 -2.3837 0.4418
H 0.6592 -0.0120 -2.5824
H -1.3964 -1.1005 -1.2345
H -2.0170 2.6173 -1.6328
H -1.5068 2.0311 -0.0264
H -3.8518 1.1121 -1.4875
H -3.3528 0.5978 -0.0096
H 0.7263 1.4603 0.2752
H 2.2117 0.5727 -0.1584

### CC(=O)c1ccnc(NCc2cncc3nc(CN)nnc23)c1, C15H15N7O

Harmonic vibrations (cm^-1): 14, 26, 33, 34, 48, 79, 111, 125, 144, 166, 169, 177, 204, 213, 222, 284, 291, 307, 356, 406, 421, 425, 443, 454, 496, 507, 512, 528, 536, 561, 574, 593, 649, 661, 668, 698, 739, 741, 749, 757, 821, 828, 862, 878, 902, 910, 912, 922, 966, 981, 983, 985, 995, 1012, 1047, 1060, 1093, 1103, 1118, 1136, 1148, 1162, 1191, 1238, 1262, 1271, 1282, 1295, 1314, 1323, 1351, 1361, 1387, 1390, 1394, 1394, 1413, 1430, 1462, 1470, 1476, 1477, 1486, 1498, 1521, 1544, 1574, 1608, 1621, 1633, 1656, 1680, 1754, 3047, 3055, 3081, 3094, 3118, 3139, 3168, 3174, 3176, 3193, 3198, 3220, 3510, 3587, 3606
Zero-point energy: 778 kJ/mol
Entropy at 298.15 K (vibrations below 60 cm^-1 counted as 60): 612.5 J/(mol K)
Rotational constants (GHz): 0.408, 0.141, 0.121

38
CC(=O)c1ccnc(NCc2cncc3nc(CN)nnc23)c1 C15H15N7O
C 1.8294 1.8520 5.2850
C 1.4166 2.1753 3.8740
O 1.9837 3.0318 3.2290
C 0.2726 1.4092 3.2745
C -0.3699 0.3613 3.9461
C -1.4066 -0.2821 3.2959
N -1.8397 0.0363 2.0699
C -1.2320 1.0465 1.4437
N -1.7178 1.4121 0.2103
C -2.5826 0.5103 -0.5241
C -1.8726 -0.7217 -1.0228
C -2.1908 -1.9856 -0.5950
N -1.5800 -3.1283 -1.0225
C -0.6119 -3.0260 -1.8981
C -0.1758 -1.7769 -2.4110
N 0.8303 -1.7039 -3.3155
C 1.1382 -0.4930 -3.7057
C 2.2404 -0.2738 -4.7135
N 2.8874 -1.4576 -5.2309
N 0.5396 0.6700 -3.2761
N -0.4239 0.6108 -2.4166
C -0.8159 -0.6172 -1.9604
C -0.1594 1.7557 2.0106
H 2.6406 2.5122 5.5734
H 2.1561 0.8145 5.3559
H 0.9877 1.9778 5.9656
H -0.0737 0.0482 4.9351
H -1.9232 -1.1048 3.7734
H -1.0785 1.9331 -0.3678
H -3.4059 0.2124 0.1195
H -2.9852 1.0677 -1.3678
H -2.9722 -2.1222 0.1402
H -0.1253 -3.9310 -2.2408
H 1.8206 0.3046 -5.5375
H 2.9849 0.3748 -4.2496
H 2.2021 -2.0671 -5.6575
H 3.2884 -1.9909 -4.4708
H 0.3241 2.5656 1.4820